# Enthalpies of isomers of C13H16O3, computed (gas phase, 298.15 K, from a machine-learned potential, ±1.1 kJ/mol)

{"isomer": "C=C(CO/C=C\\CCO)Oc1ccccc1", "enthalpy_above_the_lowest_of_these_kj_per_mol": 0}
{"isomer": "C=C(CO/C=C/CCO)Oc1ccccc1", "enthalpy_above_the_lowest_of_these_kj_per_mol": 1}